**Geometry (computed, gas phase, Å, at the energy minimum)**

**CC(=O)c1cncc(S)c1, C7H7NOS**

Rotational constants (GHz): 2.293, 0.712, 0.545

17
CC(=O)c1cncc(S)c1
N -1.4180 -1.3287 -0.7078
C 0.3223 1.7389 0.6404
H -1.3169 2.7991 -0.2545
H -0.6007 -3.1558 -1.1578
H -2.0481 0.5565 -0.2026
O 1.4397 2.0730 0.9756
C -0.8403 2.6922 0.7195
H 1.5619 -3.9614 -1.0293
C -1.1856 -0.0938 -0.2537
S 2.2694 -2.9401 -0.5360
C 0.0742 0.3520 0.1361
H -1.5913 2.3140 1.4133
C 1.1474 -0.5313 0.0507
C -0.3851 -2.1611 -0.7862
H -0.4801 3.6568 1.0614
H 2.1302 -0.1940 0.3513
C 0.9212 -1.8162 -0.4204

**O=C(/C=N/O)C1Cc2ccccc2C1, C11H11NO2**

Rotational constants (GHz): 1.630, 0.353, 0.308

25
O=C(/C=N/O)C1Cc2ccccc2C1
C -2.4418 -1.6698 1.8263
H -0.9185 2.2099 0.6570
H 0.4923 -1.6974 0.4305
C 0.0075 -0.9313 -0.1708
H -1.6530 1.4360 -0.7417
H 3.8245 0.5848 -2.5432
C -0.8664 0.0173 0.6921
C -0.8269 1.3706 -0.0312
H 2.5312 -1.2767 -1.5448
H -0.9881 -3.3498 3.7852
C -2.2554 -0.5368 0.8823
N -1.4449 -2.0831 2.5084
C 2.1626 -0.2613 -1.4806
C 0.4961 1.3299 -0.7488
C 2.4181 2.0951 -1.9584
C 2.8880 0.7867 -2.0426
C 1.2167 2.3748 -1.3108
O -3.2274 -0.1295 0.2784
H 2.9924 2.8994 -2.3962
H -0.6038 -1.4360 -0.9254
H -3.4299 -2.1113 1.9097
O -1.8076 -3.1359 3.3321
H 0.8562 3.3927 -1.2448
C 0.9681 0.0212 -0.8325
H -0.3901 0.1005 1.6699

**O=C(/C=N\O)C1Cc2ccccc2C1, C11H11NO2**

Rotational constants (GHz): 1.518, 0.436, 0.397

25
O=C(/C=N\O)C1Cc2ccccc2C1
O 3.6398 -0.1665 -0.7412
C -1.3836 -0.4161 -0.2650
N 3.8053 -0.1185 0.6401
C -2.7241 -0.4670 0.0917
C -3.3815 0.7178 0.4140
C -2.7048 1.9352 0.3766
C 0.7227 0.5997 -0.7297
H 0.8526 0.8516 -1.7841
H 1.4317 1.2068 -0.1674
H -0.8356 2.9306 -0.0064
H -3.2499 -1.4115 0.1303
H 4.4805 0.1745 -1.0553
C -1.3604 1.9846 0.0166
H 1.6478 -1.3150 -1.2418
H -0.6427 -1.8245 -1.7044
C -0.7074 0.8014 -0.3019
C 1.4994 -1.1751 0.8590
C -0.4664 -1.5419 -0.6642
H -4.4225 0.6931 0.7036
O 0.9374 -1.8544 1.6921
C 0.9324 -0.9225 -0.5222
H 2.9400 -0.5445 2.3703
C 2.7999 -0.5566 1.2972
H -3.2261 2.8460 0.6359
H -0.5847 -2.4273 -0.0438